Reaction enthalpies from bond strengths, calculated (isolated molecules, 298.15 K, bond dissociation enthalpies in kJ/mol, from a machine-learned potential, ±3 kJ/mol):

C=CC(OC=COc1ccccc1)[Si](C)(C)C + CCl -> C + C=CC(OC=COc1ccccc1)[Si](C)(C)CCl; broken H-C in C=CC(OC=COc1ccccc1)[Si](C)(C)C 426, C-Cl in CCl 350; formed H-C in C 438, C-Cl in C=CC(OC=COc1ccccc1)[Si](C)(C)CCl 338; ΔH 776 - 776 = 0 kJ/mol

C=CC(OC=CS)S(C)=O + O -> C=CC(OC=CO)S(C)=O + S; broken C-S in C=CC(OC=CS)S(C)=O 375, O-H in O 496; formed C-O in C=CC(OC=CO)S(C)=O 470, S-H in S 380; ΔH 871 - 850 = 21 kJ/mol